Computed conformers of CN(C)[C@@H]1CCC[C@H]1Br (gas phase, atoms numbered as in the SMILES, hydrogens last, ±0.1 kcal/mol)

conformer,shape,energy above the lowest (kcal/mol)
1,C1-N2-C4-C5 -54°,0.00
2,C1-N2-C4-C5 -169°,1.06
3,C1-N2-C4-C5 172°,1.14
4,C1-N2-C4-C5 68°,1.16
5,C1-N2-C4-C5 49°,3.49